Computed bond lengths and angles (isolated molecules, atoms numbered as in the SMILES, hydrogens last)

C=C[C@@H](N)N/C=C/[C@H]1CO1

| bond | length (Å) |
| --- | --- |
| C1=C2 | 1.331 |
| C2-C3 | 1.502 |
| C3-N4 | 1.451 |
| C3-N5 | 1.456 |
| N5-C6 | 1.382 |
| C6=C7 | 1.342 |
| C7-C8 | 1.481 |
| C8-C9 | 1.469 |
| C9-O10 | 1.431 |
| O10-C8 | 1.427 |
| C1-H11 | 1.080 |
| C1-H12 | 1.080 |
| C2-H13 | 1.083 |
| C3-H14 | 1.093 |
| N4-H15 | 1.012 |
| N4-H16 | 1.013 |
| N5-H17 | 1.007 |
| C6-H18 | 1.082 |
| C7-H19 | 1.083 |
| C8-H20 | 1.086 |
| C9-H21 | 1.083 |
| C9-H22 | 1.083 |

| angle | value (degrees) |
| --- | --- |
| C1-C2-C3 | 124.9 |
| C2-C3-N4 | 111.3 |
| C2-C3-N5 | 107.6 |
| N4-C3-N5 | 116.2 |
| C3-N5-C6 | 120.5 |
| N5-C6-C7 | 127.1 |
| C6-C7-C8 | 121.3 |
| C7-C8-C9 | 122.4 |
| C7-C8-O10 | 116.7 |
| C9-C8-O10 | 59.2 |
| C8-C9-O10 | 58.9 |
| C9-O10-C8 | 61.9 |

C=C[C@@H](N)N/C=C/Cl

| bond | length (Å) |
| --- | --- |
| C1=C2 | 1.330 |
| C2-C3 | 1.503 |
| C3-N4 | 1.454 |
| C3-N5 | 1.447 |
| N5-C6 | 1.383 |
| C6=C7 | 1.337 |
| C7-Cl8 | 1.732 |
| C1-H9 | 1.080 |
| C1-H10 | 1.083 |
| C2-H11 | 1.084 |
| C3-H12 | 1.097 |
| N4-H13 | 1.011 |
| N4-H14 | 1.012 |
| N5-H15 | 1.008 |
| C6-H16 | 1.081 |
| C7-H17 | 1.075 |

| angle | value (degrees) |
| --- | --- |
| C1-C2-C3 | 123.7 |
| C2-C3-N4 | 108.7 |
| C2-C3-N5 | 113.4 |
| N4-C3-N5 | 105.4 |
| C3-N5-C6 | 121.6 |
| N5-C6-C7 | 126.5 |
| C6-C7-Cl8 | 120.3 |

C=C[C@@H](N)N/C=C\Cl

| bond | length (Å) |
| --- | --- |
| C1=C2 | 1.331 |
| C2-C3 | 1.507 |
| C3-N4 | 1.447 |
| C3-N5 | 1.458 |
| N5-C6 | 1.378 |
| C6=C7 | 1.337 |
| C7-Cl8 | 1.732 |
| C1-H9 | 1.082 |
| C1-H10 | 1.080 |
| C2-H11 | 1.083 |
| C3-H12 | 1.094 |
| N4-H13 | 1.012 |
| N4-H14 | 1.011 |
| N5-H15 | 1.012 |
| C6-H16 | 1.082 |
| C7-H17 | 1.075 |

| angle | value (degrees) |
| --- | --- |
| C1-C2-C3 | 124.8 |
| C2-C3-N4 | 108.1 |
| C2-C3-N5 | 114.1 |
| N4-C3-N5 | 112.9 |
| C3-N5-C6 | 118.5 |
| N5-C6-C7 | 126.2 |
| C6-C7-Cl8 | 120.9 |

C=C[C@@H](N)N/C=C/N(C)C

| bond | length (Å) |
| --- | --- |
| C1=C2 | 1.331 |
| C2-C3 | 1.501 |
| C3-N4 | 1.451 |
| C3-N5 | 1.468 |
| N5-C6 | 1.410 |
| C6=C7 | 1.342 |
| C7-N8 | 1.399 |
| N8-C9 | 1.452 |
| N8-C10 | 1.444 |
| C1-H11 | 1.080 |
| C1-H12 | 1.080 |
| C2-H13 | 1.083 |
| C3-H14 | 1.094 |
| N4-H15 | 1.012 |
| N4-H16 | 1.014 |
| N5-H17 | 1.013 |
| C6-H18 | 1.082 |
| C7-H19 | 1.085 |
| C9-H20 | 1.088 |
| C9-H21 | 1.098 |
| C9-H22 | 1.089 |
| C10-H23 | 1.089 |
| C10-H24 | 1.100 |
| C10-H25 | 1.088 |

| angle | value (degrees) |
| --- | --- |
| C1-C2-C3 | 125.0 |
| C2-C3-N4 | 111.1 |
| C2-C3-N5 | 107.9 |
| N4-C3-N5 | 116.6 |
| C3-N5-C6 | 114.5 |
| N5-C6-C7 | 124.3 |
| C6-C7-N8 | 126.9 |
| C7-N8-C9 | 113.4 |
| C7-N8-C10 | 115.3 |
| C9-N8-C10 | 112.7 |

C=C[C@@H](N)N/C=C\N(C)C

| bond | length (Å) |
| --- | --- |
| C1=C2 | 1.331 |
| C2-C3 | 1.503 |
| C3-N4 | 1.459 |
| C3-N5 | 1.448 |
| N5-C6 | 1.392 |
| C6=C7 | 1.339 |
| C7-N8 | 1.420 |
| N8-C9 | 1.451 |
| N8-C10 | 1.459 |
| C1-H11 | 1.080 |
| C1-H12 | 1.080 |
| C2-H13 | 1.083 |
| C3-H14 | 1.098 |
| N4-H15 | 1.013 |
| N4-H16 | 1.012 |
| N5-H17 | 1.015 |
| C6-H18 | 1.082 |
| C7-H19 | 1.086 |
| C9-H20 | 1.089 |
| C9-H21 | 1.100 |
| C9-H22 | 1.088 |
| C10-H23 | 1.099 |
| C10-H24 | 1.090 |
| C10-H25 | 1.088 |

| angle | value (degrees) |
| --- | --- |
| C1-C2-C3 | 124.9 |
| C2-C3-N4 | 111.3 |
| C2-C3-N5 | 108.8 |
| N4-C3-N5 | 110.7 |
| C3-N5-C6 | 116.5 |
| N5-C6-C7 | 123.7 |
| C6-C7-N8 | 120.8 |
| C7-N8-C9 | 111.8 |
| C7-N8-C10 | 112.0 |
| C9-N8-C10 | 111.0 |

C=C[C@@H](N)N/C=C/Oc1ccccc1

| bond | length (Å) |
| --- | --- |
| C1=C2 | 1.331 |
| C2-C3 | 1.504 |
| C3-N4 | 1.455 |
| C3-N5 | 1.448 |
| N5-C6 | 1.391 |
| C6=C7 | 1.335 |
| C7-O8 | 1.383 |
| O8-C9 | 1.368 |
| C9:C10 | 1.394 |
| C10:C11 | 1.386 |
| C11:C12 | 1.394 |
| C12:C13 | 1.387 |
| C13:C14 | 1.394 |
| C14:C9 | 1.391 |
| C1-H15 | 1.080 |
| C1-H16 | 1.083 |
| C2-H17 | 1.085 |
| C3-H18 | 1.098 |
| N4-H19 | 1.011 |
| N4-H20 | 1.012 |
| N5-H21 | 1.009 |
| C6-H22 | 1.081 |
| C7-H23 | 1.080 |
| C10-H24 | 1.080 |
| C11-H25 | 1.081 |
| C12-H26 | 1.080 |
| C13-H27 | 1.081 |
| C14-H28 | 1.080 |

| angle | value (degrees) |
| --- | --- |
| C1-C2-C3 | 123.9 |
| C2-C3-N4 | 108.5 |
| C2-C3-N5 | 113.6 |
| N4-C3-N5 | 105.5 |
| C3-N5-C6 | 120.3 |
| N5-C6-C7 | 126.6 |
| C6-C7-O8 | 118.8 |
| C7-O8-C9 | 116.4 |
| O8-C9-C10 | 116.0 |
| O8-C9-C14 | 123.5 |
| C10-C9-C14 | 120.5 |
| C9-C10-C11 | 119.7 |
| C10-C11-C12 | 120.5 |
| C11-C12-C13 | 119.3 |